One bond to hydrogen stretched or pressed: computed positions (Å) and forces (eV/Å, ±0.009); atoms in the order of the SMILES, hydrogens last

| molecule | bond | relaxed length (Å) | length (Å) | force on H, away from its neighbour (eV/Å) | energy above the relaxed shape (eV) |
| --- | --- | --- | --- | --- | --- |
| C#CC/C=C/C=C\C=C\[C@H]1CO1 | C10–H22 | 1.086 | 1.411 | -4.467 | 0.992 |
| FC(F)(F)c1ccc(/C=N/CS)cc1 | C9–H17 | 1.096 | 1.426 | -4.138 | 0.939 |

## C#CC/C=C/C=C\C=C\[C@H]1CO1

{"atoms": ["C", "C", "C", "C", "C", "C", "C", "C", "C", "C", "C", "O", "H", "H", "H", "H", "H", "H", "H", "H", "H", "H", "H", "H"],
 "positions": [[-2.286, -0.858, -2.946], [-2.993, -0.608, -2.002], [-3.828, -0.299, -0.845], [-3.06, 0.11, 0.381], [-1.727, 0.209, 0.462], [-1.046, 0.613, 1.676], [0.29, 0.737, 1.829], [1.284, 0.49, 0.805], [2.6, 0.633, 1.022], [3.626, 0.371, -0.008], [3.889, -0.986, -0.505], [3.162, -0.041, -1.29], [-1.668, -1.077, -3.78], [-4.447, -1.169, -0.611], [-4.526, 0.498, -1.114], [-3.665, 0.336, 1.252], [-1.137, -0.02, -0.417], [-1.678, 0.83, 2.529], [0.665, 1.049, 2.796], [0.966, 0.183, -0.182], [2.963, 0.956, 1.992], [4.697, 1.288, -0.059], [4.87, -1.239, -0.887], [3.295, -1.8, -0.11]],
 "forces": [[0.002, 0.0, 0.002], [0.012, -0.002, -0.009], [0.007, -0.002, 0.007], [0.028, -0.009, -0.026], [-0.026, -0.005, -0.013], [0.01, -0.003, 0.015], [0.006, -0.019, 0.007], [-0.001, 0.005, -0.07], [0.248, 0.238, 0.019], [2.825, 2.337, -0.538], [0.265, 0.088, 0.051], [0.071, 0.256, 0.322], [-0.008, 0.002, 0.004], [-0.001, 0.001, 0.001], [-0.008, 0.003, -0.001], [-0.013, 0.007, 0.02], [0.0, 0.001, -0.002], [0.003, 0.005, -0.005], [0.004, -0.001, 0.002], [-0.018, 0.009, -0.008], [0.009, -0.018, -0.022], [-3.398, -2.891, 0.223], [-0.005, -0.001, 0.0], [-0.013, -0.004, 0.018]]}

## FC(F)(F)c1ccc(/C=N/CS)cc1

{"atoms": ["F", "C", "F", "F", "C", "C", "C", "C", "C", "N", "C", "S", "C", "C", "H", "H", "H", "H", "H", "H", "H", "H"],
 "positions": [[-2.838, -2.048, 2.918], [-2.174, -2.684, 1.945], [-3.097, -3.225, 1.138], [-1.509, -3.695, 2.511], [-1.264, -1.755, 1.196], [-1.715, -0.472, 0.885], [-0.904, 0.385, 0.163], [0.362, -0.035, -0.256], [1.246, 0.856, -1.019], [0.895, 2.029, -1.362], [1.866, 2.809, -2.092], [2.462, 4.211, -1.111], [0.801, -1.319, 0.06], [-0.011, -2.183, 0.786], [-2.691, -0.149, 1.217], [-1.228, 1.385, -0.086], [2.529, 0.33, -1.353], [1.405, 3.184, -3.003], [2.765, 2.242, -2.355], [1.281, 4.833, -1.035], [1.783, -1.642, -0.259], [0.331, -3.177, 1.035]],
 "forces": [[-0.001, 0.001, -0.005], [0.008, 0.011, 0.034], [-0.004, -0.002, -0.013], [-0.002, 0.003, -0.011], [-0.045, 0.013, -0.001], [0.011, -0.032, 0.016], [-0.012, 0.105, -0.042], [0.38, -0.276, -0.05], [2.816, -0.739, -0.891], [0.695, -0.749, -0.016], [-0.06, 0.221, -0.081], [0.0, 0.009, -0.001], [-0.002, -0.025, 0.016], [0.021, -0.018, -0.004], [0.009, 0.002, -0.009], [-0.011, -0.016, 0.013], [-3.73, 1.499, 0.981], [0.0, 0.005, 0.018], [-0.058, -0.066, 0.052], [0.005, 0.006, 0.005], [-0.018, 0.037, -0.006], [-0.003, 0.012, -0.004]]}